Geometry, computed (gas phase, Å, at the energy minimum)

37
C14H20O2Si
C 2.41 -0.10 2.64
C 3.29 -3.02 3.03
H 0.82 -3.34 0.90
C -1.19 2.43 -3.72
C 3.48 -1.70 0.27
Si 2.52 -1.79 1.86
H 2.98 -1.05 -0.45
H 2.72 -3.09 3.96
H -1.90 1.45 -5.49
C -3.18 1.09 -3.81
C -1.31 0.34 0.23
H 1.80 -0.12 3.55
H -1.10 0.15 -0.82
H 0.18 -2.58 2.36
H 3.59 -2.68 -0.19
H 1.95 0.62 1.96
C -2.08 1.64 -4.44
H 4.49 -1.30 0.44
C -0.69 -0.57 1.22
H -2.22 1.46 1.71
H 4.31 -2.73 3.29
H -3.82 2.34 -0.03
O 0.08 -1.48 0.60
C -3.41 1.33 -2.46
H -0.73 3.29 -1.80
C -2.75 2.35 -0.25
H 3.33 -4.02 2.59
H -0.33 2.86 -4.20
H -3.88 0.47 -4.36
C -2.07 1.35 0.64
H 3.40 0.27 2.90
C 0.78 -2.41 1.46
C -2.53 2.13 -1.72
O -0.85 -0.52 2.41
C -1.42 2.67 -2.37
H -4.27 0.90 -1.96
H -2.40 3.35 0.03

Structure: C[Si](C)(C)COC(=O)/C=C/Cc1ccccc1